## Conformers, calculated (gas phase, atoms numbered as in the SMILES, hydrogens last, machine-learned potential, ±0.1 kcal/mol)

### N[C@]1(NC[C@H]2CC[C@H]3CNC[C@@H]3C2)CCSCNC1

conformer	shape	ΔE (kcal/mol)
1	H20-N1-C2-N3 -57°; N1-C2-N3-C4 -69°; C2-N3-C4-C5 165°; N3-C4-C5-C6 178°; hydrogen bond N3-H···N18 2.26 Å	0.00
2	H20-N1-C2-N3 82°; N1-C2-N3-C4 -85°; C2-N3-C4-C5 75°; N3-C4-C5-C6 59°; hydrogen bond N3-H···N18 2.16 Å	1.78
3	H20-N1-C2-N3 59°; N1-C2-N3-C4 65°; C2-N3-C4-C5 -174°; N3-C4-C5-C6 178°	1.82
4	H20-N1-C2-N3 56°; N1-C2-N3-C4 61°; C2-N3-C4-C5 -168°; N3-C4-C5-C6 66°	2.01
5	H20-N1-C2-N3 -166°; N1-C2-N3-C4 -67°; C2-N3-C4-C5 158°; N3-C4-C5-C6 178°	2.13

### N[C@]1(NO)CCC[C@H](C=O)C1

conformer	shape	ΔE (kcal/mol)
1	H12-N1-C2-N3 -65°; N1-C2-N3-O4 -51°; C2-N3-O4-H15 -124°; C7-C8-C9-O10 -127°; N1 on C2 equatorial; N3 on C2 axial; C9 on C8 equatorial	0.00
2	H12-N1-C2-N3 -62°; N1-C2-N3-O4 56°; C2-N3-O4-H15 125°; C7-C8-C9-O10 -121°; N1 on C2 equatorial; N3 on C2 axial; C9 on C8 equatorial	0.36
3	H12-N1-C2-N3 65°; N1-C2-N3-O4 51°; C2-N3-O4-H15 124°; C7-C8-C9-O10 123°; N1 on C2 equatorial; N3 on C2 axial; C9 on C8 equatorial	0.51
4	H12-N1-C2-N3 61°; N1-C2-N3-O4 -58°; C2-N3-O4-H15 -124°; C7-C8-C9-O10 0°; N1 on C2 equatorial; N3 on C2 axial; C9 on C8 equatorial	0.62
5	H12-N1-C2-N3 55°; N1-C2-N3-O4 71°; C2-N3-O4-H15 -126°; C7-C8-C9-O10 1°; N1 on C2 equatorial; N3 on C2 axial; C9 on C8 equatorial	0.79